**Electron affinities of radicals (computed, isolated molecules, 298.15 K, machine-learned potential, ±0.02 eV)**

radical: anion, electron affinity (eV)
- [CH2]S(=O)(=O)c1cc2ccc(CO)cc2o1: [CH2-]S(=O)(=O)c1cc2ccc(CO)cc2o1, 2.732
- CS(=O)(=O)c1cc2ccc(C[O])cc2o1: CS(=O)(=O)c1cc2ccc(C[O-])cc2o1, 2.565
- FC1=NC(Cc2ccccc2)=C[N]1: Fc1nc(Cc2ccccc2)c[n-]1, 2.782
- COC(=O)[C]1CC(Br)C(=O)O1: COC(=O)[C-]1CC(Br)C(=O)O1, 2.053
- COC(=O)C1C[C](Br)C(=O)O1: COC(=O)C1C[C-](Br)C(=O)O1, 2.262
- C=C[C](S(C)=O)[Si](C)(C)C: C=C[C-](S(C)=O)[Si](C)(C)C, 1.905
- [CH2]S(=O)C(C=C)[Si](C)(C)C: C=CC(S([CH2-])=O)[Si](C)(C)C, 1.882